Conformers, calculated (isolated molecules, atoms numbered as in the SMILES, hydrogens last, ±0.004 eV):

Nc1ccc([C@@H](Cl)CCB(O)O)cc1:

| conformer | shape | ΔE (eV) |
| --- | --- | --- |
| 1 | H15-N1-C2-C3 26°; C4-C5-C6-Cl7 116°; C5-C6-C8-C9 57°; C6-C8-C9-B10 57°; C8-C9-B10-O11 -109° | 0.000 |
| 2 | H15-N1-C2-C3 -156°; C4-C5-C6-Cl7 122°; C5-C6-C8-C9 63°; C6-C8-C9-B10 -175°; C8-C9-B10-O11 -98° | 0.034 |
| 3 | H15-N1-C2-C3 -157°; C4-C5-C6-Cl7 -35°; C5-C6-C8-C9 -58°; C6-C8-C9-B10 78°; C8-C9-B10-O11 33° | 0.037 |

O=C(c1nscc1C(F)(F)F)[C@@H]1CC[C@@H](CCO)[C@@H]2CC[C@@H]2S1:

| conformer | shape | ΔE (eV) |
| --- | --- | --- |
| 1 | O1-C2-C3-N4 -157°; C6-C7-C8-F9 109°; O1-C2-C12-C13 24°; C14-C15-C16-C17 -74°; C15-C16-C17-O18 -68° | 0.000 |
| 2 | O1-C2-C3-N4 -157°; C6-C7-C8-F9 109°; O1-C2-C12-C13 24°; C14-C15-C16-C17 -77°; C15-C16-C17-O18 175° | 0.009 |
| 3 | O1-C2-C3-N4 -160°; C6-C7-C8-F9 110°; O1-C2-C12-C13 24°; C14-C15-C16-C17 -75°; C15-C16-C17-O18 176° | 0.013 |
| 4 | O1-C2-C3-N4 -157°; C6-C7-C8-F9 -129°; O1-C2-C12-C13 24°; C14-C15-C16-C17 56°; C15-C16-C17-O18 72° | 0.037 |
| 5 | O1-C2-C3-N4 -157°; C6-C7-C8-F9 -9°; O1-C2-C12-C13 24°; C14-C15-C16-C17 61°; C15-C16-C17-O18 -178° | 0.044 |

O=C(c1nscc1C(F)(F)F)[C@@H]1CC[C@@H](CCO)[C@@H]2CC[C@H]2S1:

| conformer | shape | ΔE (eV) |
| --- | --- | --- |
| 1 | O1-C2-C3-N4 -161°; C6-C7-C8-F9 -8°; O1-C2-C12-C13 24°; C14-C15-C16-C17 -178°; C15-C16-C17-O18 57° | 0.000 |
| 2 | O1-C2-C3-N4 -166°; C6-C7-C8-F9 -6°; O1-C2-C12-C13 24°; C14-C15-C16-C17 -73°; C15-C16-C17-O18 -61° | 0.015 |
| 3 | O1-C2-C3-N4 -161°; C6-C7-C8-F9 111°; O1-C2-C12-C13 25°; C14-C15-C16-C17 -70°; C15-C16-C17-O18 -176° | 0.031 |
| 4 | O1-C2-C3-N4 161°; C6-C7-C8-F9 127°; O1-C2-C12-C13 103°; C14-C15-C16-C17 -72°; C15-C16-C17-O18 -63° | 0.110 |

O=C(c1nscc1C(F)(F)F)[C@@H]1CC[C@H](CCO)[C@@H]2CC[C@@H]2S1:

| conformer | shape | ΔE (eV) |
| --- | --- | --- |
| 1 | O1-C2-C3-N4 172°; C6-C7-C8-F9 122°; O1-C2-C12-C13 92°; C14-C15-C16-C17 72°; C15-C16-C17-O18 61° | 0.000 |
| 2 | O1-C2-C3-N4 54°; C6-C7-C8-F9 99°; O1-C2-C12-C13 9°; C14-C15-C16-C17 179°; C15-C16-C17-O18 -54° | 0.069 |
| 3 | O1-C2-C3-N4 -177°; C6-C7-C8-F9 -120°; O1-C2-C12-C13 79°; C14-C15-C16-C17 -59°; C15-C16-C17-O18 173° | 0.073 |
| 4 | O1-C2-C3-N4 -172°; C6-C7-C8-F9 -123°; O1-C2-C12-C13 75°; C14-C15-C16-C17 56°; C15-C16-C17-O18 171° | 0.085 |
| 5 | O1-C2-C3-N4 161°; C6-C7-C8-F9 9°; O1-C2-C12-C13 -104°; C14-C15-C16-C17 57°; C15-C16-C17-O18 177° | 0.089 |